Conformers (computed, isolated molecules, atoms numbered as in the SMILES, hydrogens last, ±0.4 kJ/mol)

N[C@@H]1N[C@H]1C=O:

conformer: shape, relative energy (kJ/mol)
1: H7-N1-C2-N3 25°; N3-C4-C5-O6 14°, 0.00
2: H7-N1-C2-N3 149°; N3-C4-C5-O6 15°, 0.59
3: H7-N1-C2-N3 -78°; N3-C4-C5-O6 -155°, 14.35

SCC=C=CCl:

1: H7-S1-C2-C3 -68°; S1-C2-C3-C4 -114°, 0.00
2: H7-S1-C2-C3 -165°; S1-C2-C3-C4 -114°, 1.38

CP(C)[C@@]1(C[C@@]2(S)C[C@@H]2O)C[C@H](CCO)N[C@@H]1O:

1: C1-P2-C4-C5 -55°; P2-C4-C5-C6 131°; C4-C5-C6-S7 -71°; C5-C6-S7-H27 -67°; C8-C9-O10-H31 -54°; hydrogen bond O15-H···N16 1.98 Å, 0.00
2: C1-P2-C4-C5 -58°; P2-C4-C5-C6 136°; C4-C5-C6-S7 85°; C5-C6-S7-H27 -43°; C8-C9-O10-H31 -62°, 14.66
3: C1-P2-C4-C5 -173°; P2-C4-C5-C6 -47°; C4-C5-C6-S7 -52°; C5-C6-S7-H27 -52°; C8-C9-O10-H31 -64°, 19.83
4: C1-P2-C4-C5 -47°; P2-C4-C5-C6 -172°; C4-C5-C6-S7 135°; C5-C6-S7-H27 -64°; C8-C9-O10-H31 -54°, 20.53
5: C1-P2-C4-C5 93°; P2-C4-C5-C6 -59°; C4-C5-C6-S7 -65°; C5-C6-S7-H27 172°; C8-C9-O10-H31 -126°, 24.50

CP(C)[C@@]1(C[C@@]2(S)C[C@H]2O)C[C@@H](CCO)N[C@@H]1O:

1: C1-P2-C4-C5 42°; P2-C4-C5-C6 147°; C4-C5-C6-S7 -98°; C5-C6-S7-H27 -64°; C8-C9-O10-H31 22°; hydrogen bond O10-H···O18 2.00 Å, 0.00
2: C1-P2-C4-C5 170°; P2-C4-C5-C6 166°; C4-C5-C6-S7 71°; C5-C6-S7-H27 -64°; C8-C9-O10-H31 -66°, 1.51
3: C1-P2-C4-C5 -73°; P2-C4-C5-C6 -43°; C4-C5-C6-S7 -49°; C5-C6-S7-H27 88°; C8-C9-O10-H31 -77°; hydrogen bond O15-H···N16 2.05 Å, 3.71
4: C1-P2-C4-C5 49°; P2-C4-C5-C6 -170°; C4-C5-C6-S7 -49°; C5-C6-S7-H27 -78°; C8-C9-O10-H31 -71°; hydrogen bond O15-H···N16 2.05 Å, 7.74
5: C1-P2-C4-C5 172°; P2-C4-C5-C6 43°; C4-C5-C6-S7 47°; C5-C6-S7-H27 -71°; C8-C9-O10-H31 -62°, 8.90

CP(C)[C@@]1(C[C@@]2(S)C[C@H]2O)C[C@H](CCO)N[C@@H]1O:

1: C1-P2-C4-C5 -44°; P2-C4-C5-C6 -71°; C4-C5-C6-S7 53°; C5-C6-S7-H27 -69°; C8-C9-O10-H31 130°; hydrogen bond O10-H···O18 1.83 Å; hydrogen bond O15-H···N16 1.99 Å, 0.00
2: C1-P2-C4-C5 -52°; P2-C4-C5-C6 151°; C4-C5-C6-S7 58°; C5-C6-S7-H27 58°; C8-C9-O10-H31 -72°; hydrogen bond O15-H···N16 2.01 Å, 10.16
3: C1-P2-C4-C5 -107°; P2-C4-C5-C6 51°; C4-C5-C6-S7 55°; C5-C6-S7-H27 78°; C8-C9-O10-H31 137°, 14.23
4: C1-P2-C4-C5 -157°; P2-C4-C5-C6 -71°; C4-C5-C6-S7 58°; C5-C6-S7-H27 -69°; C8-C9-O10-H31 -70°; hydrogen bond O15-H···N16 2.05 Å; hydrogen bond N16-H···O10 2.09 Å, 20.60
5: C1-P2-C4-C5 -164°; P2-C4-C5-C6 -77°; C4-C5-C6-S7 -125°; C5-C6-S7-H27 -80°; C8-C9-O10-H31 -2°; hydrogen bond N16-H···O15 2.12 Å, 26.54

CC[C@@]1(Br)NCN[C@@](Cl)(CN)[C@H]1NN:

1: C1-C2-C3-Br4 -67°; N7-C8-C10-N11 176°; C8-C10-N11-H26 -175°; C8-C12-N13-N14 56°; C12-N13-N14-H30 98°; C2 on C3 equatorial; Br4 on C3 axial; Cl9 on C8 axial; C10 on C8 equatorial; N13 on C12 axial; hydrogen bond N14-H···N7 2.25 Å, 0.00
2: C1-C2-C3-Br4 67°; N7-C8-C10-N11 -55°; C8-C10-N11-H26 -74°; C8-C12-N13-N14 -90°; C12-N13-N14-H30 96°; C2 on C3 equatorial; Br4 on C3 axial; Cl9 on C8 axial; C10 on C8 equatorial; N13 on C12 axial, 3.26
3: C1-C2-C3-Br4 -66°; N7-C8-C10-N11 -55°; C8-C10-N11-H26 -75°; C8-C12-N13-N14 -90°; C12-N13-N14-H30 -144°; C2 on C3 equatorial; Br4 on C3 axial; Cl9 on C8 axial; C10 on C8 equatorial; N13 on C12 axial, 8.67
4: C1-C2-C3-Br4 -60°; N7-C8-C10-N11 178°; C8-C10-N11-H26 -65°; C8-C12-N13-N14 73°; C12-N13-N14-H30 -159°; C2 on C3 equatorial; Br4 on C3 axial; Cl9 on C8 axial; C10 on C8 equatorial; N13 on C12 axial; hydrogen bond N14-H···N7 2.19 Å, 22.11
5: C1-C2-C3-Br4 -61°; N7-C8-C10-N11 52°; C8-C10-N11-H26 -58°; C8-C12-N13-N14 -135°; C12-N13-N14-H30 96°; C2 on C3 equatorial; Br4 on C3 axial; Cl9 on C8 axial; C10 on C8 equatorial; N13 on C12 axial; hydrogen bond N13-H···N11 1.91 Å, 31.05